Acidities of C#CC(O)C(=O)CC(=C)C, calculated (isolated molecules, 298.15 K, machine-learned potential, ±2 kJ/mol):

| ion formed | atom | deprotonation enthalpy (kJ/mol) |
| --- | --- | --- |
| C#CC(O)C(=O)[CH-]C(=C)C | C | 1427.4 |
| C#C[C-](O)C(=O)CC(=C)C | C | 1430.3 |
| C#CC([O-])C(=O)CC(=C)C | O | 1497.9 |
| [C-]#CC(O)C(=O)CC(=C)C | C | 1530.3 |